Conformers of NCNc1c([N+](=O)[O-])ncc(SC(F)(F)F)c1/C=C\Cl (calculated, isolated molecules, atoms numbered as in the SMILES, hydrogens last, ±0.1 kcal/mol):

conformer: shape | ΔE (kcal/mol)
1: H21-N1-C2-N3 151°; N1-C2-N3-C4 -60°; C2-N3-C4-C5 98°; C4-C5-N6-O7 -141°; C10-C11-S12-C13 82°; hydrogen bond N3-H···O8 2.01 Å | 0.00
2: H21-N1-C2-N3 72°; N1-C2-N3-C4 -162°; C2-N3-C4-C5 -111°; C4-C5-N6-O7 -38°; C10-C11-S12-C13 -80°; hydrogen bond N3-H···O7 2.02 Å | 1.78
3: H21-N1-C2-N3 56°; N1-C2-N3-C4 -132°; C2-N3-C4-C5 -122°; C4-C5-N6-O7 148°; C10-C11-S12-C13 56°; hydrogen bond N3-H···O8 1.94 Å | 2.32
4: H21-N1-C2-N3 92°; N1-C2-N3-C4 -62°; C2-N3-C4-C5 -81°; C4-C5-N6-O7 -94°; C10-C11-S12-C13 87° | 2.54